Electron affinities of radicals (computed, isolated molecules, 298.15 K, machine-learned potential, ±0.5 kcal/mol)

radical: anion; electron affinity (kcal/mol)
CN(C)C1CCCC(C([NH])=O)N1: CN(C)C1CCCC(C([NH-])=O)N1; 70.0
CN(C)C1CCCC(C(N)=O)[N]1: CN(C)C1CCCC(C(N)=O)[N-]1; 36.8